Calculated conformers of NN[C@@]1(OC(=O)n2cncn2)CC[C@H](CO)C1 (gas phase, atoms numbered as in the SMILES, hydrogens last, machine-learned potential, ±0.4 kJ/mol)

conformer: shape | ΔE (kJ/mol)
1: H18-N1-N2-C3 -91°; N1-N2-C3-O4 59°; N2-C3-O4-C5 56°; C3-O4-C5-O6 -7°; O4-C5-N7-C8 177°; hydrogen bond N2-H···O6 2.27 Å | 0.0
2: H18-N1-N2-C3 89°; N1-N2-C3-O4 -58°; N2-C3-O4-C5 -59°; C3-O4-C5-O6 1°; O4-C5-N7-C8 -178°; hydrogen bond N2-H···O6 2.28 Å | 4.1
3: H18-N1-N2-C3 -87°; N1-N2-C3-O4 -54°; N2-C3-O4-C5 -64°; C3-O4-C5-O6 0°; O4-C5-N7-C8 2° | 4.2
4: H18-N1-N2-C3 -81°; N1-N2-C3-O4 57°; N2-C3-O4-C5 176°; C3-O4-C5-O6 -1°; O4-C5-N7-C8 -180° | 4.4
5: H18-N1-N2-C3 -79°; N1-N2-C3-O4 57°; N2-C3-O4-C5 175°; C3-O4-C5-O6 -3°; O4-C5-N7-C8 -180° | 6.6